A distorted molecule: computed positions (Å) and forces (meV/Å, ±9); atoms in the order of the SMILES, hydrogens last

FC(F)(F)O/C=C\C=C\CCl

Energy above the relaxed shape: 9650 meV

{"atoms": ["F", "C", "F", "F", "O", "C", "C", "C", "C", "C", "Cl", "H", "H", "H", "H", "H", "H"],
 "positions": [[2.314, -3.037, -0.987], [0.943, -2.639, -1.563], [0.272, -3.842, -1.283], [1.234, -2.627, -2.839], [0.666, -1.677, -1.088], [0.374, -1.559, 0.323], [-0.265, -0.47, 0.868], [-0.289, 0.609, 0.416], [-0.71, 1.627, 1.1], [-0.921, 3.264, 0.223], [-0.005, 4.421, 1.052], [0.685, -2.636, 0.854], [-0.422, -0.612, 2.135], [-0.12, 0.957, -0.892], [-0.979, 1.622, 2.0], [-2.057, 3.551, 0.396], [-0.954, 3.112, -0.652]],
 "forces": [[-1369.0, 150.0, -440.0], [8419.0, -17220.0, -5184.0], [-114.0, 1978.0, -427.0], [-934.0, 324.0, -732.0], [-6292.0, 15680.0, 7750.0], [204.0, -3942.0, 1585.0], [3091.0, -19726.0, 9498.0], [-991.0, 17497.0, -12372.0], [526.0, 6755.0, -8262.0], [-4116.0, -1990.0, 14518.0], [1146.0, 1017.0, -90.0], [-1158.0, 3357.0, -1386.0], [327.0, 205.0, -3782.0], [-167.0, -1716.0, 3993.0], [-2074.0, 84.0, 7342.0], [2073.0, -692.0, 172.0], [1430.0, -1756.0, -12182.0]]}